# Calculated isomers of C9H12O4 (isolated molecules, 298.15 K, ±1 kJ/mol)

isomer: enthalpy above the lowest of these (kJ/mol)
CC(=O)C/C=C/C(=O)CCC(=O)O: 2
CC(=O)C/C=C\C(=O)CCC(=O)O: 0